Geometry, calculated (gas phase, Å, at the energy minimum)

NC[C@@H](Cc1ncc([N+](=O)[O-])cc1S)c1ncncn1, C11H12N6O2S

Rotational constants (GHz): 0.730, 0.146, 0.131

32
NC[C@@H](Cc1ncc([N+](=O)[O-])cc1S)c1ncncn1
N -5.05 -1.74 0.31
H 5.09 1.90 -0.73
C -1.34 -1.95 -0.00
C -3.62 -1.41 0.39
C 3.32 2.57 1.86
H 2.38 -0.24 -1.90
C 2.06 1.53 0.32
N 2.13 2.09 1.53
N -1.95 0.14 1.02
O -5.84 -0.90 0.70
H 3.41 3.04 2.84
S -0.15 -3.11 -0.60
H 1.11 -1.04 0.61
C 4.23 1.96 -0.07
C 0.40 -0.24 0.80
N 3.09 1.43 -0.52
H -0.44 0.47 -1.80
N 4.42 2.54 1.11
H 1.23 -0.68 -2.96
H -0.02 1.74 0.16
C -1.01 -0.72 0.59
O -5.34 -2.83 -0.15
H -3.97 0.52 1.28
C -2.68 -2.30 -0.09
C 0.72 0.97 -0.09
H 0.88 1.59 -2.13
C 0.61 0.69 -1.58
H 0.67 -2.18 -1.15
H -3.00 -3.23 -0.53
H 0.49 0.07 1.84
N 1.40 -0.48 -1.98
C -3.23 -0.19 0.92

NC[C@@H](Cc1nncnc1F)C[C@@H]1CSCO1, C10H15FN4OS

Rotational constants (GHz): 0.796, 0.212, 0.185

32
NC[C@@H](Cc1nncnc1F)C[C@@H]1CSCO1
H 0.03 3.01 1.28
C -1.75 -0.77 2.42
H -0.83 1.58 -0.34
C 0.32 -2.25 -2.43
C -3.52 0.51 2.76
C 0.81 0.40 0.40
N -2.85 1.64 2.61
N 0.66 2.86 0.50
H 0.20 -0.11 -2.34
N -3.01 -0.74 2.68
H 1.90 0.44 0.32
H -0.77 -0.94 -0.23
O 2.09 -0.79 -1.90
H 3.49 -1.19 -3.32
C 0.26 1.67 -0.24
C -0.95 0.37 2.23
H -4.57 0.60 2.98
F -1.18 -1.96 2.33
H 0.59 3.68 -0.09
H -0.72 -2.26 -2.77
N -1.54 1.56 2.35
C 2.43 -0.97 -3.24
H 2.17 -0.09 -3.83
C 0.32 -0.86 -0.31
C 0.68 -0.92 -1.78
H 0.49 -3.08 -1.74
H 0.95 -0.57 2.32
C 0.51 0.34 1.91
S 1.44 -2.39 -3.86
H 0.97 1.20 2.39
H 0.74 -1.74 0.19
H 0.67 1.75 -1.25

NC[C@@](Cl)(CC(O)(F)F)c1c(Cl)cc(Cl)c(S)c1Cl, C10H9Cl4F2NOS

Rotational constants (GHz): 0.364, 0.186, 0.152

28
NC[C@@](Cl)(CC(O)(F)F)c1c(Cl)cc(Cl)c(S)c1Cl
F -1.17 -3.11 -2.04
H 0.34 -1.31 -2.50
O -1.49 -1.95 -0.23
C 1.50 -1.18 0.74
H 1.82 -2.19 0.50
H 0.30 -0.43 2.23
C -0.43 2.73 0.93
H 2.36 -0.66 1.16
C -0.55 -2.54 -0.99
S -0.15 3.94 2.17
H -2.81 2.11 -1.40
Cl 2.58 0.08 -1.42
C 0.44 1.69 0.57
H -1.03 -1.64 0.59
C -1.91 1.98 -0.82
Cl -2.77 4.06 0.62
N 0.37 -1.26 1.66
C -1.03 0.96 -1.16
H 0.50 -2.05 2.29
C 1.07 -0.52 -0.60
C 0.14 0.70 -0.42
Cl 1.98 1.70 1.36
H 1.05 3.48 2.55
C -1.63 2.83 0.22
Cl -1.53 0.13 -2.59
F 0.01 -3.59 -0.28
H 1.46 -2.32 -1.63
C 0.60 -1.66 -1.51

NC[C@@H](Cl)[C@H]1CNSC1, C5H11ClN2S

Rotational constants (GHz): 2.031, 0.717, 0.570

20
NC[C@@H](Cl)[C@H]1CNSC1
H -0.78 -1.04 0.16
S 1.71 -2.23 -1.53
C 0.37 0.56 0.94
H 0.92 -2.51 0.77
N 0.46 -1.34 -2.31
H -2.62 1.98 0.53
H -0.41 2.47 1.48
H -0.67 0.34 -1.78
C 0.20 -0.60 -0.01
H 1.39 0.95 0.88
H -0.40 2.14 -0.25
C 0.25 -0.15 -1.48
C -0.61 1.70 0.73
Cl 0.20 -0.02 2.64
C 1.28 -1.68 0.17
H -2.22 0.87 1.65
H 2.18 -1.27 0.63
N -1.98 1.22 0.73
H 1.09 0.52 -1.64
H -0.38 -1.90 -2.30

NC[C@@](F)(Cn1ccnn1)C[C@@]1(CCCl)CCS[C@H](Cl)C1, C13H21Cl2FN4S

Rotational constants (GHz): 0.345, 0.141, 0.113

42
NC[C@@](F)(Cn1ccnn1)C[C@@]1(CCCl)CCS[C@H](Cl)C1
S 1.77 -3.51 -2.14
H 0.98 -0.70 -1.95
H -2.71 0.39 0.99
C 1.74 -0.90 -1.18
N -0.57 1.27 -2.22
H -2.59 2.89 2.16
H -0.34 2.70 -0.63
C -3.19 4.33 0.54
C 2.63 -1.98 -1.77
H 1.97 -3.08 0.72
H -0.41 -3.16 -1.19
C 1.04 -1.20 0.17
C -0.12 1.66 -0.89
H 0.42 -4.57 -0.53
H 3.03 -1.64 -2.72
C -2.81 3.16 1.14
H -2.67 0.44 -0.78
C 0.99 -2.72 0.41
C -2.29 0.90 0.13
H -1.44 1.76 -2.43
C 1.36 -0.85 2.70
C 0.54 -3.53 -0.80
H 1.88 0.54 1.17
H 0.10 1.56 -2.91
H 1.45 -1.90 2.95
N -3.32 4.11 -0.80
N -2.74 2.27 0.12
H -3.38 5.29 0.97
H -0.90 -1.11 -0.76
H 0.96 1.55 -0.82
Cl 4.12 -2.23 -0.75
H 2.35 0.00 -1.09
H 0.33 -0.52 2.85
C -0.42 -0.71 0.14
C 1.86 -0.55 1.30
H -0.95 -1.15 0.99
F -0.38 1.32 1.41
H 2.89 -0.90 1.22
C -0.77 0.78 0.17
H 0.30 -2.93 1.23
Cl 2.34 0.04 3.90
N -3.04 2.86 -1.05